**Proton affinities, calculated (isolated molecules, 298.15 K, ±2 kJ/mol)**

**Nc1ccc(C(=O)O)cc1**

ion formed: atom; proton affinity (kJ/mol)
Nc1ccc(C(O)=[OH+])cc1: O; 874
[NH3+]c1ccc(C(=O)O)cc1: N; 854

**CCc1cncc(CO)c1**

CCc1c[nH+]cc(CO)c1: N; 963
CCc1cncc(C[OH2+])c1: O; 787

**Oc1ncc(C(F)(F)F)cn1**

Oc1ncc(C(F)(F)F)c[nH+]1: N; 861
[OH2+]c1ncc(C(F)(F)F)cn1: O; 699

**Nc1cccc(OCC(F)(F)F)c1**

[NH3+]c1cccc(OCC(F)(F)F)c1: N; 870
Nc1cccc([OH+]CC(F)(F)F)c1: O; 763

**CC(=O)NC=CC=Nc1ccc(Cl)cc1**

CC(=O)NC=CC=[NH+]c1ccc(Cl)cc1: N; 958
CC(=[OH+])NC=CC=Nc1ccc(Cl)cc1: O; 856